Isomers of C15H15ClN4O3 (computed, isolated molecules, 298.15 K, ±1 kcal/mol)

| isomer | enthalpy above the lowest of these (kcal/mol) |
| --- | --- |
| CC(=O)NCC(=O)Nc1ccccc1OCc1cnc(Cl)cn1 | 0.0 |
| CCOCc1c(Cl)cc(C#Cc2nnon2)c(NC(C)=O)c1C | 101.4 |